Geometry (computed, isolated molecules, Å, at the energy minimum)

**CC(=O)NCC(=O)/N=C/c1ccc(F)cc1, C11H11FN2O2**

Rotational constants (GHz): 2.124, 0.148, 0.141

27
CC(=O)NCC(=O)/N=C/c1ccc(F)cc1 C11H11FN2O2
C 4.8609 1.2235 2.9278
C 4.1617 0.7530 1.6780
O 4.7660 0.3033 0.7190
N 2.8114 0.8687 1.6773
C 2.0436 0.4987 0.5242
C 0.5814 0.7153 0.7971
O 0.1661 1.2025 1.8250
N -0.2368 0.3474 -0.2884
C -1.3540 -0.1950 0.0186
C -2.3392 -0.5808 -0.9847
C -3.5375 -1.1618 -0.5696
C -4.5047 -1.5304 -1.4955
C -4.2421 -1.3070 -2.8343
F -5.1647 -1.6578 -3.7376
C -3.0602 -0.7336 -3.2824
C -2.1065 -0.3706 -2.3483
H 4.1739 1.4495 3.7400
H 5.5602 0.4544 3.2441
H 5.4339 2.1166 2.6868
H 2.3093 1.2638 2.4536
H 2.2050 -0.5469 0.2517
H 2.3210 1.0833 -0.3557
H -1.6099 -0.3897 1.0630
H -3.7161 -1.3226 0.4852
H -5.4405 -1.9784 -1.1986
H -2.9093 -0.5832 -4.3407
H -1.1730 0.0776 -2.6557

**CC(=O)NCC(=O)/N=C\c1ccc(F)cc1, C11H11FN2O2**

Rotational constants (GHz): 0.867, 0.311, 0.242

27
CC(=O)NCC(=O)/N=C\c1ccc(F)cc1 C11H11FN2O2
C 0.1131 -1.3027 4.0089
C 0.0995 -0.3455 2.8479
O -0.8474 -0.2658 2.0828
N 1.1946 0.4570 2.7213
C 1.3626 1.2300 1.5226
C 1.8344 0.3779 0.3473
O 2.1471 -0.7832 0.4657
N 2.0308 1.1135 -0.8124
C 1.2958 1.1275 -1.8510
C 0.0123 0.4635 -2.1168
C -0.4529 0.4987 -3.4349
C -1.6546 -0.0980 -3.7873
C -2.3904 -0.7148 -2.7914
F -3.5562 -1.2885 -3.1159
C -1.9716 -0.7545 -1.4718
C -0.7618 -0.1669 -1.1369
H -0.7558 -1.1037 4.6315
H 1.0142 -1.2282 4.6128
H 0.0221 -2.3133 3.6182
H 2.0250 0.1732 3.2092
H 2.0894 2.0234 1.6870
H 0.4129 1.6949 1.2613
H 1.6694 1.7254 -2.6810
H 0.1367 0.9970 -4.1933
H -2.0238 -0.0858 -4.8014
H -2.5838 -1.2331 -0.7224
H -0.4617 -0.1981 -0.0998

**CC(=O)O/C=N/C(=O)CC(C)(C)C, C9H15NO3**

Rotational constants (GHz): 2.301, 0.272, 0.268

28
CC(=O)O/C=N/C(=O)CC(C)(C)C C9H15NO3
C 0.1670 -5.8154 0.1169
C 0.0784 -4.5044 -0.5914
O 0.1775 -4.3122 -1.7669
O -0.1345 -3.4951 0.3275
C -0.2984 -2.2378 -0.1624
N -0.3892 -1.2873 0.6598
C -0.6385 -0.0155 0.0707
O -1.4680 0.1400 -0.7935
C 0.1993 1.0651 0.7028
C 0.0858 2.4817 0.1359
C 1.0633 3.3580 0.9188
C 0.4714 2.5082 -1.3423
C -1.3284 3.0292 0.3217
H 0.3086 -6.6075 -0.6086
H -0.7418 -5.9803 0.6911
H 0.9987 -5.7899 0.8180
H -0.3421 -2.1603 -1.2443
H -0.0553 1.0600 1.7670
H 1.2378 0.7212 0.6583
H 0.8275 3.3533 1.9842
H 2.0895 3.0074 0.7966
H 1.0140 4.3888 0.5664
H 1.4742 2.1015 -1.4883
H 0.4728 3.5356 -1.7086
H -0.2285 1.9315 -1.9426
H -1.3775 4.0605 -0.0302
H -1.6089 3.0231 1.3768
H -2.0547 2.4407 -0.2335

**CC(=O)O/C=N\C(=O)CC(C)(C)C, C9H15NO3**

Rotational constants (GHz): 1.499, 0.379, 0.349

28
CC(=O)O/C=N\C(=O)CC(C)(C)C C9H15NO3
C -1.5466 -3.3565 2.1116
C -2.5607 -2.5035 1.4235
O -3.7483 -2.5494 1.5526
O -1.9271 -1.6187 0.5750
C -2.7233 -0.7827 -0.1735
N -2.2299 0.0261 -0.9958
C -0.8264 0.0700 -1.1985
O -0.2909 -0.6657 -1.9877
C -0.1656 1.1744 -0.4086
C 1.3482 1.3445 -0.5592
C 1.7134 1.7005 -1.9994
C 2.0815 0.0765 -0.1250
C 1.7643 2.4958 0.3561
H -2.0474 -4.0221 2.8044
H -0.9963 -3.9282 1.3669
H -0.8322 -2.7257 2.6360
H -3.7844 -0.8778 0.0074
H -0.4197 0.9996 0.6426
H -0.6788 2.1006 -0.6835
H 1.4427 0.9009 -2.6843
H 1.2036 2.6141 -2.3116
H 2.7874 1.8747 -2.0775
H 3.1596 0.2377 -0.1653
H 1.8338 -0.7628 -0.7707
H 1.8219 -0.1860 0.9029
H 1.5334 2.2725 1.3991
H 1.2500 3.4189 0.0843
H 2.8377 2.6721 0.2783